Calculated reaction thermochemistry (gas phase, 298.15 K, ±3 kJ/mol)

reaction	type	heat of reaction (kJ/mol)
CC(=O)Nc1ccc(CN)cn1 + ClCl = CC(=O)Nc1cc(Cl)c(CN)cn1 + Cl	chlorination of the aromatic ring	-125.3